# Torsional energies (computed, gas phase, the rest relaxed at each angle, atoms numbered as in the SMILES, hydrogens last, ±0.1 kcal/mol)

## O=C(O)n1ccc(=O)cc1

| O1-C2-N4-C5 angle (degrees) | relative energy (kcal/mol) |
| --- | --- |
| -150 | 1.9 |
| -120 | 7.1 |
| -90 | 13.6 |
| -60 | 7.9 |
| -30 | 2.1 |
| 0 | 0.0 |
| 30 | 2.1 |
| 60 | 7.9 |
| 90 | 13.6 |
| 120 | 7.1 |
| 150 | 1.9 |
| 180 | 0.0 |

## Nc1ccc([C@@H]2CC(=O)NC2=O)cc1

| C4-C5-C6-C7 angle (degrees) | relative energy (kcal/mol) |
| --- | --- |
| -150 | 0.0 |
| -120 | 0.2 |
| -90 | 0.4 |
| -60 | 0.9 |
| -30 | 1.1 |
| 0 | 1.0 |
| 30 | 0.1 |
| 60 | 0.3 |
| 90 | 0.6 |
| 120 | 1.0 |
| 150 | 1.0 |
| 180 | 0.9 |

## C#CCC1C=CCC=C1

| C2-C3-C4-C5 angle (degrees) | relative energy (kcal/mol) |
| --- | --- |
| -150 | 1.3 |
| -120 | 3.5 |
| -90 | 1.7 |
| -60 | 0.0 |
| -30 | 2.4 |
| 0 | 5.1 |
| 30 | 2.4 |
| 60 | 0.0 |
| 90 | 1.7 |
| 120 | 3.5 |
| 150 | 1.3 |
| 180 | 0.1 |